Reaction energies, computed (gas phase, 298.15 K, ±0.6 kcal/mol)

reaction: heat of reaction (kcal/mol)
- CN(C)C1NCCS1 + ClCl ⇌ CN(CCl)C1NCCS1 + Cl: -32.5
- CN(C)C1NCCS1 + ClCl ⇌ CN(C)C1NCC(Cl)S1 + Cl: -30.0